# Computed geometry and vibrations (gas phase, Å, at the energy minimum)

## NN[C@@]12CCC[C@@H](Cc3ncn[nH]3)C[C@]1(N)C2, C11H20N6

Frequencies (harmonic, cm-1): 33, 38, 50, 100, 108, 144, 166, 207, 231, 254, 256, 290, 320, 332, 342, 353, 382, 399, 428, 452, 489, 514, 523, 567, 603, 666, 693, 711, 726, 780, 818, 842, 860, 880, 896, 907, 908, 937, 948, 955, 962, 977, 988, 1010, 1042, 1047, 1069, 1096, 1116, 1129, 1137, 1145, 1156, 1182, 1207, 1213, 1224, 1227, 1277, 1278, 1291, 1297, 1305, 1317, 1327, 1330, 1366, 1378, 1395, 1400, 1409, 1420, 1428, 1432, 1473, 1481, 1482, 1488, 1495, 1502, 1520, 1524, 1593, 1638, 1685, 3000, 3001, 3004, 3028, 3033, 3040, 3043, 3051, 3060, 3074, 3091, 3140, 3233, 3272, 3439, 3488, 3520, 3560, 3579, 3672
Zero-point energy: 204.3 kcal/mol
Entropy at 298.15 K (vibrations below 60 cm^-1 counted as 60): 525.2 J/(mol K)
Rotational constants (GHz): 0.970, 0.252, 0.221

37
C11H20N6
N 2.458 -0.888 0.495
C 1.191 -0.632 -1.645
C 0.093 -0.495 0.763
C -0.098 -1.073 -2.314
C 1.283 -0.372 -0.165
H -0.297 3.469 4.371
C -1.991 -0.365 -0.713
N -1.130 0.498 3.997
H -2.285 -0.775 2.014
H 2.273 -2.231 -2.270
N 2.385 -1.227 -2.211
C -0.652 2.512 4.032
C -1.356 -0.243 -2.092
N 2.723 -0.776 -3.522
H 3.241 0.085 -3.413
C -1.203 0.244 0.441
H -2.173 -1.424 -0.495
N -0.585 1.441 4.800
H -2.095 -0.565 -2.828
C -2.094 0.253 1.693
H -0.977 1.289 0.213
C 1.402 0.778 -1.142
C -1.493 1.024 2.813
N -1.199 2.313 2.803
H 0.088 -1.099 -3.392
H -2.972 0.116 -0.748
H 1.888 -0.550 -4.054
H 0.452 -0.138 1.733
H -0.122 -1.561 0.899
H 2.393 1.190 -1.280
H -1.207 -0.451 4.315
H 2.768 -0.236 1.205
H -1.151 0.808 -2.312
H 3.200 -0.997 -0.185
H -0.296 -2.110 -2.020
H -3.058 0.701 1.448
H 0.594 1.488 -1.231

## NN[C@@]12CCC[C@H](Cc3ncn[nH]3)C[C@]1(N)C2, C11H20N6

Frequencies (harmonic, cm-1): 28, 41, 60, 92, 124, 167, 184, 214, 236, 250, 280, 285, 313, 317, 329, 364, 397, 408, 415, 442, 499, 510, 544, 566, 601, 693, 698, 703, 759, 799, 834, 858, 868, 892, 893, 907, 915, 935, 953, 963, 976, 977, 983, 1016, 1036, 1046, 1065, 1074, 1094, 1111, 1129, 1141, 1156, 1178, 1207, 1210, 1233, 1247, 1256, 1275, 1294, 1299, 1304, 1316, 1319, 1336, 1359, 1377, 1382, 1394, 1399, 1414, 1421, 1427, 1475, 1479, 1482, 1489, 1496, 1504, 1518, 1532, 1590, 1672, 1677, 2996, 3019, 3025, 3028, 3033, 3039, 3051, 3064, 3072, 3073, 3081, 3123, 3217, 3272, 3419, 3477, 3530, 3556, 3558, 3672
Zero-point energy: 204.4 kcal/mol
Entropy at 298.15 K (vibrations below 60 cm^-1 counted as 60): 521.1 J/(mol K)
Rotational constants (GHz): 0.977, 0.270, 0.235

37
C11H20N6
H -0.549 -0.266 -3.423
H 0.572 0.844 3.211
H -1.626 -3.755 -2.426
C 1.718 1.962 1.832
C 0.435 1.318 2.236
H 1.485 3.957 2.518
H -1.413 -2.518 -3.467
C -2.074 -1.427 -0.480
C -1.604 -1.749 0.938
N 3.266 3.542 1.593
H -1.383 1.245 -0.139
C -1.000 -0.088 -2.455
C 3.637 2.383 1.086
H 4.595 2.256 0.614
C -0.014 0.272 1.216
N -0.925 -3.167 -2.853
N 2.031 3.249 2.063
C -0.338 0.927 -0.135
H -2.053 0.141 1.869
H 0.660 -2.216 -2.138
N 2.724 1.379 1.201
H -2.729 -0.554 -0.471
H -0.769 -2.451 0.872
H 0.829 -0.411 1.078
H -0.335 2.085 2.358
H 1.912 -0.196 -0.786
H 1.662 0.618 -2.165
C -1.193 -0.530 1.764
H 0.267 1.828 -0.278
N -0.269 -2.443 -1.810
C -0.050 -0.007 -1.288
H -2.677 -2.254 -0.862
H -2.404 -2.262 1.475
H -0.941 -0.870 2.772
C -0.926 -1.220 -1.441
N 1.345 -0.180 -1.627
H -1.868 0.556 -2.453

## O=C(c1cscn1)[C@@H](CO)C(=O)c1ccnnc1Cl, C11H8ClN3O3S

Frequencies (harmonic, cm-1): 15, 29, 42, 54, 75, 100, 120, 123, 150, 168, 187, 214, 263, 286, 304, 328, 375, 441, 467, 480, 494, 529, 559, 570, 589, 637, 650, 686, 699, 761, 778, 787, 802, 825, 847, 873, 884, 898, 907, 977, 989, 994, 1038, 1046, 1065, 1115, 1121, 1155, 1173, 1175, 1216, 1243, 1262, 1296, 1354, 1358, 1374, 1393, 1436, 1445, 1463, 1510, 1531, 1574, 1610, 1735, 1761, 3047, 3074, 3109, 3202, 3218, 3234, 3267, 3779
Zero-point energy: 114.8 kcal/mol
Entropy at 298.15 K (vibrations below 60 cm^-1 counted as 60): 561.0 J/(mol K)
Rotational constants (GHz): 0.598, 0.203, 0.168

27
C11H8ClN3O3S
O -1.235 -0.945 0.696
H -0.133 0.179 3.217
H 1.791 -0.291 4.781
C 0.935 -0.625 1.545
H -0.592 -2.754 -3.894
H -3.545 0.515 -2.917
C -1.117 -1.899 -3.498
C -2.711 -0.161 -2.998
N 3.141 -1.442 2.064
C 0.778 -0.287 2.872
H 0.492 2.820 -0.500
C 0.443 2.014 0.234
C 1.844 -0.541 3.731
H 0.849 0.380 -1.133
H 1.427 1.905 0.686
Cl 2.448 -1.730 -0.408
H -1.303 2.491 0.859
C -0.181 -0.369 0.571
N 2.989 -1.091 3.342
N -0.635 -1.113 -2.583
C -1.539 -0.121 -2.293
C 2.159 -1.214 1.212
O -0.454 2.324 1.282
C -1.230 0.894 -1.269
O -1.975 1.835 -1.067
C 0.048 0.715 -0.470
S -2.693 -1.487 -4.061

## NC[C@@H]1C[C@@H](O)OC1=O, C5H9NO3

Frequencies (harmonic, cm-1): 82, 111, 125, 220, 248, 298, 346, 406, 494, 506, 545, 612, 728, 790, 806, 870, 898, 954, 970, 988, 1039, 1070, 1119, 1138, 1176, 1194, 1226, 1252, 1300, 1327, 1359, 1386, 1403, 1424, 1453, 1494, 1506, 1664, 1846, 3023, 3065, 3085, 3087, 3101, 3153, 3510, 3598, 3832
Zero-point energy: 94.1 kcal/mol
Entropy at 298.15 K (vibrations below 60 cm^-1 counted as 60): 380.3 J/(mol K)
Rotational constants (GHz): 2.819, 1.332, 1.070

18
C5H9NO3
O 0.060 2.350 0.523
N -0.469 0.744 -2.132
H -0.994 -1.214 -0.516
C -0.042 1.168 0.677
H -0.199 -0.916 3.415
H 1.656 -0.044 0.380
H 1.249 -0.430 -2.076
O 0.126 -1.215 2.563
O -0.893 0.625 1.589
H -0.415 0.737 -3.140
C -0.196 -1.151 0.221
H -0.743 1.680 -1.860
H -1.775 -1.184 1.768
C -0.773 -0.802 1.580
H 0.351 -2.088 0.263
C 0.832 0.428 -1.548
C 0.671 0.063 -0.081
H 1.552 1.247 -1.625